# Calculated isomers of C12H16O3S (isolated molecules, 298.15 K, from a machine-learned potential, ±0.011 eV)

| isomer | relative enthalpy (eV) |
| --- | --- |
| Cc1ccc([C@@H](O)CC(=O)C[S@](C)=O)cc1 | 0.040 |
| Cc1ccc([C@@H](O)CC(=O)C[S@@](C)=O)cc1 | 0.000 |